# Conformers of O[C@H]1CCCC[C@@]2(F)CC[C@H](C(F)(F)F)[C@H]2C1 (computed, isolated molecules, atoms numbered as in the SMILES, hydrogens last, from a machine-learned potential, ±0.1 kcal/mol)

conformer: shape | ΔE (kcal/mol)
- 1: H18-O1-C2-C3 60°; C10-C11-C12-F13 62° | 0.00
- 2: H18-O1-C2-C3 -59°; C10-C11-C12-F13 -59° | 0.97
- 3: H18-O1-C2-C3 -179°; C10-C11-C12-F13 179° | 2.46
- 4: H18-O1-C2-C3 60°; C10-C11-C12-F13 59° | 3.36
- 5: H18-O1-C2-C3 63°; C10-C11-C12-F13 -175° | 4.05